Proton affinities (calculated, isolated molecules, 298.15 K, ±3 kJ/mol)

O=P(O)(O)Oc1cccc(Cc2ccccc2)c1:

ion formed,atom,proton affinity (kJ/mol)
OP(O)(=[OH+])Oc1cccc(Cc2ccccc2)c1,O,880
O=P(O)(O)[OH+]c1cccc(Cc2ccccc2)c1,O,759
O=P(O)([OH2+])Oc1cccc(Cc2ccccc2)c1,O,758

O=P(O)(O)Oc1cccc(S)c1:

ion formed,atom,proton affinity (kJ/mol)
OP(O)(=[OH+])Oc1cccc(S)c1,O,852
O=P(O)(O)Oc1cccc([SH2+])c1,S,794
O=P(O)(O)[OH+]c1cccc(S)c1,O,732
O=P(O)([OH2+])Oc1cccc(S)c1,O,717